Isomers (calculated, isolated molecules, 298.15 K)

**C9H16N2 (±0.9 kJ/mol)**

isomer: ΔH relative to the lowest isomer listed (kJ/mol)
CC(C)[C@H]1CCNC[C@H]1C#N: 0
CC(C)[C@H]1CCNC[C@@H]1C#N: 4

**C8H14O3 (±2 kJ/mol)**

CC[C@H](O)C(=O)CCC(C)=O: 0
CC(C)(C)CC(=O)[C@H](O)C=O: 35
O=C(CC1CCC1)[C@H](O)CO: 103
CC(C)CC(=O)[C@H](O)[C@H]1CO1: 129
CO[C@H](O)C(=O)CC1CCC1: 131
C=CCCC(=O)[C@H](O)COC: 136
COCC(=O)[C@H](O)C1CCC1: 160
C#CCC[C@](O)(CCO)OC: 212

**C8H12ClNO2S (±2 kJ/mol)**

CS(=O)(=O)[C@H]1CC[C@@H](C#N)[C@H](Cl)C1: 0
C=C[C@]1(Cl)NC[C@@H](C=O)[C@H]1SCO: 100
CO[C@H]1[C@@H](C(C)=O)NC[C@H]2S[C@]21Cl: 112

**C11H15NOSi (±1 kJ/mol)**

C=C[C@H]([SiH3])O/C=C\c1ccc(N)cc1: 0
C=C[C@H]([SiH3])O/C=C/c1ccc(N)cc1: 4